Reaction enthalpies from bond strengths, calculated (isolated molecules, 298.15 K, bond dissociation enthalpies in kcal/mol, from a machine-learned potential, ±0.5 kcal/mol)

C=CC(=O)CC#CC + chloromethane, CCl → CC#CCC(C)=O + vinyl chloride, C=CCl: ΔH -0.7 kcal/mol
  broken: C-C in C=CC(=O)CC#CC 95.8, C-Cl in chloromethane, CCl 83.6
  formed: C-C in CC#CCC(C)=O 85.5, C-Cl in vinyl chloride, C=CCl 94.6